Calculated geometry (gas phase, Å, at the energy minimum):

43
C15H21N3O2S2
N -0.7716 5.2525 -0.4573
N 0.2138 0.8371 -0.1543
C 0.1399 -1.3332 -1.3674
S 2.4449 -0.6876 0.0542
C 0.0942 -0.5336 -2.6791
H -1.6097 0.2967 -3.7804
H 1.7973 0.3201 3.6026
H -3.1627 -0.7887 -1.8532
H 2.3156 1.2824 1.4016
C -1.5269 4.4506 0.2125
S -1.8022 -1.1922 0.5753
H -1.4409 -2.8421 -1.1176
N -0.3851 -3.2672 2.4065
H 3.6100 0.1944 1.8839
H 2.0565 -1.3068 3.0132
H 1.0433 4.8058 -1.5540
C 2.5571 0.2389 1.6082
C 0.7815 1.9137 -0.7521
O -1.1197 3.1625 0.2285
H 0.7674 -2.2174 -1.4770
H -0.2198 0.5912 2.2857
H -1.4365 0.9101 -2.1432
C -0.0460 -1.2125 1.1038
C -1.3402 -1.7589 -1.1041
C 0.1945 -0.4125 2.3842
C 1.6861 -0.3225 2.7265
C 0.6448 -0.5592 -0.1302
H 0.2512 -3.2233 0.3618
H -0.6991 0.9879 0.2519
C -1.3291 0.0217 -2.7650
C 0.0282 3.1676 -0.5249
H -0.3283 -0.9064 3.2006
H -0.0402 -4.1958 2.6046
H -1.3596 -3.3545 2.1459
C -2.1880 -1.1162 -2.2124
H -2.4279 4.6799 0.7520
O 1.8023 1.9415 -1.4156
H 0.2541 -1.2245 -3.5090
C 0.3696 -2.6814 1.3040
H 0.8715 0.2257 -2.7268
H 1.4267 -2.7211 1.5533
H -2.3579 -1.8592 -2.9940
C 0.2407 4.4364 -0.9436
SMILES: NC[C@@]12CCCS[C@@]1(NC(=O)c1cnco1)[C@@H]1CCC[C@@H]1S2

41
C12H24N4O
C 3.8075 -0.6899 -0.0837
C 2.7507 -0.8004 1.0102
H -0.3549 -0.7511 -1.7083
H -4.6665 -1.0079 -0.3033
H -0.9039 -2.2493 0.5693
O 0.4290 -0.9714 1.4710
H 1.3001 -1.8361 -0.1826
H -1.4163 -1.6398 2.9255
H 3.5903 1.4158 -0.4541
H 4.7966 -0.5815 0.3628
C -0.8905 -1.2463 1.0146
C -1.7068 0.9792 1.0368
H 2.7755 0.0883 1.6464
C -2.6852 -0.6713 -0.6448
C 1.0543 0.2735 -0.4995
H -3.0071 0.4601 2.7220
C 2.1048 0.3741 -1.6022
H -0.3769 3.1934 -2.0388
H -2.5686 1.5594 0.7107
H -3.7073 -1.2971 0.9968
H 4.2480 0.5248 -1.8158
N -1.7902 -1.1520 2.1229
N -0.6624 1.2394 -1.9569
H -1.2982 0.6541 3.1499
C -1.4079 -0.1666 0.0495
C -1.9862 0.2890 2.3861
H 3.8233 -1.6165 -0.6657
C -0.3592 0.1308 -1.0524
C 3.5081 0.4802 -1.0152
H 2.0410 -0.5172 -2.2373
H -1.5655 1.0965 -2.3897
H -2.4559 -1.6539 -1.0812
H -1.4843 2.7774 -0.9059
H 1.1038 1.1783 0.1124
C 1.3652 -0.9065 0.4086
H -0.8476 1.6386 1.1195
H -2.9097 -0.0042 -1.4804
N -0.5972 2.5170 -1.3220
H 1.8830 1.2284 -2.2389
N -3.8647 -0.6748 0.2134
H 2.9320 -1.6646 1.6502
SMILES: NC[C@@]12CCN[C@@H]1O[C@@H]1CCCC[C@H]1[C@@H]2NN

41
C12H24N4O
H 0.4445 -2.0535 1.2248
C -2.3739 1.7163 -1.7864
C 2.9432 -1.7119 0.4580
H 2.0450 0.1779 -0.0610
H 3.9019 -1.2488 0.2215
N -0.5458 0.1505 2.3057
C 2.5366 -2.6857 -0.6654
C -0.6776 -0.2863 0.9189
H 1.9517 -1.1032 -2.0116
N -1.1162 1.2493 -2.3882
H -0.3127 -2.7017 -0.7871
H 1.3378 -2.6765 -2.4814
H 0.9413 1.9477 0.4256
C 1.8945 -0.6138 0.6726
H -2.5275 -0.1014 2.5672
H -2.7701 1.8915 0.3615
H -2.4025 2.8074 -1.8024
H -0.4382 3.8484 1.4449
C 0.4896 -1.2000 0.5372
C -2.3532 1.1849 -0.3530
H 2.0709 -3.5764 -0.2353
H 2.0189 -0.1525 1.6525
C 1.5419 -2.0381 -1.6224
O -0.6376 -0.9314 -1.6521
H -0.2076 2.8547 -0.5418
H 0.6965 0.6282 -1.5843
N -1.7886 0.5074 2.9158
C 0.2352 -1.7626 -0.8852
H -2.0062 1.4435 2.5926
C -0.1206 2.1796 0.3118
H 3.4177 -3.0318 -1.2041
H -1.2333 0.7682 -3.2659
N -0.6622 2.8645 1.4871
H -0.2217 2.4869 2.3161
C -0.3774 0.4564 -1.4546
H -3.2437 1.3571 -2.3365
H -2.9168 0.2537 -0.2978
C -0.8715 0.8927 -0.0653
H -0.1716 -0.6101 2.8579
H 3.0867 -2.2664 1.3868
H -1.5772 -0.9150 0.8234
SMILES: NC[C@@]12CCN[C@@H]1O[C@H]1CCCC[C@H]1[C@H]2NN

47
C17H23N3O2S2
C 1.5159 2.6935 -1.7531
C -0.5614 2.2830 0.3534
C -3.4822 -1.2322 2.2411
C 3.9632 -0.9901 0.5716
C 2.6301 0.7655 -0.7379
H -4.2729 -3.0281 1.6175
H -1.6887 2.5391 2.1110
C -1.5857 1.7514 1.3670
H -3.8197 -0.3238 -0.1921
H -3.1092 2.1893 -0.1105
C 2.6435 -0.2600 0.3738
C 3.6240 0.8612 -1.7147
H 2.3831 0.2392 1.3103
H 1.8478 -0.9915 0.1945
H -3.7385 1.5563 1.4188
H 4.7115 -0.3159 0.9905
H 0.4705 0.6019 0.5895
C 4.4881 -1.5534 -0.7350
O -1.9443 0.1369 -0.9392
C -2.3414 -0.8382 1.2901
N -4.5021 -2.0454 1.5785
C 2.5448 2.7838 -2.6842
N 0.5320 1.5088 0.1483
C 1.5560 1.6815 -0.7979
H -2.4250 -2.7867 0.4191
H -3.9540 -0.3207 2.6043
H 3.7305 -2.1629 -1.2299
H -1.0943 -2.5724 1.5757
S 5.0085 -0.2263 -1.8339
C -1.6451 -2.0934 0.7649
C -2.8543 0.0605 0.1509
H -0.2721 -2.5748 -0.6661
H 0.6928 3.3867 -1.7566
H 4.3659 1.9235 -3.4256
H -3.0354 -1.7181 3.1152
C -1.4846 -1.1112 -1.3769
O -0.7857 3.3635 -0.1625
N -0.7319 -1.7452 -0.3129
H 2.5195 3.5659 -3.4298
H 5.3756 -2.1659 -0.5837
H 3.8120 -1.7999 1.2881
H -0.8337 -0.9265 -2.2277
S -1.1656 0.2070 2.2336
C 3.5828 1.8717 -2.6812
C -2.9331 1.4736 0.6905
H -5.3907 -1.9378 2.0459
H -2.3466 -1.7232 -1.6928
SMILES: NC[C@@]12CNCO[C@@H]1C[C@H](C(=O)Nc1cccc3c1CCCS3)S2

39
C11H19ClN4O3S
H 1.6538 3.4299 -1.0708
H 1.5156 0.2842 -4.9132
S -0.2021 1.2719 -0.0104
H 1.1024 -0.7700 -2.8427
H 0.2771 -0.9892 1.8082
H 0.5041 -3.6131 4.4838
O -0.2624 -2.9569 2.1466
H 1.0662 3.5190 -2.7394
H -2.8985 -1.8410 3.6129
C -0.1786 -2.0345 -0.0212
C -0.5589 1.4324 -2.7945
H -0.9433 0.4241 -2.6155
H -0.1944 5.0826 -1.6265
N 1.6970 0.0499 -2.8668
H -1.5403 -3.8047 3.4865
C 1.4380 0.8760 -4.0044
H 1.7512 -0.2167 0.3337
N 0.4274 -1.3040 -0.8653
Cl -3.0755 -2.1858 0.8757
N -0.1203 -2.8141 4.5307
H 2.4705 1.2844 -1.3599
C -1.8335 -1.2775 1.7952
H -2.0004 -0.2275 1.5829
H -1.3952 2.1235 -2.8647
H -1.4608 -0.8318 3.8503
H 0.6818 -1.2452 5.2241
C 1.0115 -0.0493 -0.4485
C -1.8886 -1.6455 3.2672
H 2.1860 1.6736 -4.0318
O 0.7603 -1.6891 4.3769
C -0.9832 -2.8741 3.3786
C 0.7780 3.2832 -1.7130
C 0.3805 1.8224 -1.6651
N -0.3586 4.1243 -1.3531
C -0.4229 -1.7433 1.4314
O 0.1392 1.5041 -4.0286
H -0.5716 -2.9865 -0.3649
C 1.5343 0.7917 -1.6355
H -0.4858 4.1229 -0.3491
SMILES: NC[C@@]12COCN[C@@H]1[C@H](/N=C\[C@@H]1O[C@@H](NO)C[C@@H]1Cl)S2